Deprotonation enthalpies of C=CCCC(=N)OCC(=O)O (calculated, isolated molecules, 298.15 K, from a machine-learned potential, ±0.5 kcal/mol)

ion formed: atom | deprotonation enthalpy (kcal/mol)
C=CCCC(=N)OCC(=O)[O-]: O | 337.1
C=CCCC(=N)O[CH-]C(=O)O: C | 360.1